Computed forces (±0.009 eV/Å), one bond to hydrogen stretched or pressed. Atoms in the order of the SMILES, hydrogens last

| molecule | bond | relaxed length (Å) | length (Å) | force on H, away from its neighbour (eV/Å) | energy above the relaxed shape (eV) |
| --- | --- | --- | --- | --- | --- |
| Cc1ccc(C[C@@H](Cl)C2CCC2)cc1 | C1–H15 | 1.090 | 1.309 | -3.877 | 0.521 |
| O[C@@H]([SiH3])[C@@H](O)C[C@H]1CO1 | Si3–H14 | 1.477 | 1.920 | -3.207 | 0.981 |